Computed electron affinities of radicals (gas phase, 298.15 K, from a machine-learned potential, ±0.02 eV)

{"radical": "[S]C1CCCC1S", "anion": "[S-]C1CCCC1S", "electron_affinity_ev": 2.503}
{"radical": "[N-]=[N+]=NC(=O)[C]1CCCC1", "anion": "[N-]=[N+]=NC(=O)[C-]1CCCC1", "electron_affinity_ev": 1.916}
{"radical": "[N-]=[N+]=NC(=O)[C]1CCCC1C(=O)O", "anion": "[N-]=[N+]=NC(=O)[C-]1CCCC1C(=O)O", "electron_affinity_ev": 2.901}
{"radical": "[N-]=[N+]=NC(=O)C1CCC[C]1C(=O)O", "anion": "[N-]=[N+]=NC(=O)C1CCC[C-]1C(=O)O", "electron_affinity_ev": 1.981}
{"radical": "[N-]=[N+]=NC(=O)C1CCCC1C([O])=O", "anion": "[N-]=[N+]=NC(=O)C1CCCC1C(=O)[O-]", "electron_affinity_ev": 3.809}
{"radical": "[N-]=[N+]=NC(=O)[C]1CCCC1S", "anion": "[N-]=[N+]=NC(=O)[C-]1CCCC1S", "electron_affinity_ev": 2.275}
{"radical": "[N-]=[N+]=NC(=O)C1CCCC1[S]", "anion": "[N-]=[N+]=NC(=O)C1CCCC1[S-]", "electron_affinity_ev": 2.492}
{"radical": "[N-]=[N+]=NC1CCCC1C[NH]", "anion": "[N-]=[N+]=NC1CCCC1C[NH-]", "electron_affinity_ev": 1.177}